Enthalpies of isomers of C10H10O2S, calculated (isolated molecules, 298.15 K, ±0.01 eV)

{"isomer": "O=C(/C=C/Oc1ccccc1)CS", "delta_h_relative_to_the_lowest_isomer_listed_ev": 0.000}
{"isomer": "O=C(/C=C\\Oc1ccccc1)CS", "delta_h_relative_to_the_lowest_isomer_listed_ev": 0.039}